# Conformers (computed, gas phase, atoms numbered as in the SMILES, hydrogens last, machine-learned potential, ±0.4 kJ/mol)

## CC(=O)c1ncnc(S[C@@H]2CCS[C@H]3CCCCN[C@@H]3C2)n1

conformer: shape | ΔE (kJ/mol)
1: C1-C2-C4-N5 -172°; N7-C8-S9-C10 2°; C8-S9-C10-C11 -164° | 0.00
2: C1-C2-C4-N5 -178°; N7-C8-S9-C10 -178°; C8-S9-C10-C11 -161° | 6.69
3: C1-C2-C4-N5 172°; N7-C8-S9-C10 -179°; C8-S9-C10-C11 -167° | 8.59
4: C1-C2-C4-N5 0°; N7-C8-S9-C10 178°; C8-S9-C10-C11 -76° | 9.18
5: C1-C2-C4-N5 180°; N7-C8-S9-C10 -2°; C8-S9-C10-C11 -76° | 10.04

## CC(=O)c1ncnc(S[C@@H]2CCS[C@H]3CCCCN[C@H]3C2)n1

1: C1-C2-C4-N5 1°; N7-C8-S9-C10 180°; C8-S9-C10-C11 72° | 0.00
2: C1-C2-C4-N5 7°; N7-C8-S9-C10 -180°; C8-S9-C10-C11 -80° | 2.63
3: C1-C2-C4-N5 -1°; N7-C8-S9-C10 -179°; C8-S9-C10-C11 -156° | 5.51
4: C1-C2-C4-N5 173°; N7-C8-S9-C10 -1°; C8-S9-C10-C11 -77° | 7.13

## CC(=O)c1ncnc2cccc(C(C)C)c12

1: C1-C2-C4-N5 57°; C11-C12-C13-C14 -53° | 0.00
2: C1-C2-C4-N5 -44°; C11-C12-C13-C14 -82° | 23.28

## CC(=O)c1ncnc2nc(S(N)(=O)=O)[nH]c12

1: C1-C2-C4-N5 0°; N9-C10-S11-N12 8°; C10-S11-N12-H21 66° | 0.00
2: C1-C2-C4-N5 0°; N9-C10-S11-N12 180°; C10-S11-N12-H21 116° | 14.49